# Electron affinities of radicals, calculated (isolated molecules, 298.15 K, ±0.5 kcal/mol)

{"radical": "CCc1ncnc([O])n1", "anion": "CCc1ncnc([O-])n1", "electron_affinity_kcal_per_mol": 92.2}